Conformers of C=C[C@@H](N/C=C\S(C)(=O)=O)c1ccc(OC)cc1, computed (isolated molecules, atoms numbered as in the SMILES, hydrogens last, machine-learned potential, ±0.4 kJ/mol)

{"conformer": "1", "shape": "C1-C2-C3-N4 -4°; C2-C3-N4-C5 -79°; C3-N4-C5-C6 163°; C5-C6-S7-C8 94°; C2-C3-C11-C12 144°; hydrogen bond N4-H···O9 2.01 Å", "delta_e_kj_per_mol": 0.00}
{"conformer": "2", "shape": "C1-C2-C3-N4 -3°; C2-C3-N4-C5 82°; C3-N4-C5-C6 -164°; C5-C6-S7-C8 -97°; C2-C3-C11-C12 160°; hydrogen bond N4-H···O9 1.97 Å", "delta_e_kj_per_mol": 0.69}
{"conformer": "3", "shape": "C1-C2-C3-N4 -2°; C2-C3-N4-C5 84°; C3-N4-C5-C6 -162°; C5-C6-S7-C8 -98°; C2-C3-C11-C12 158°; hydrogen bond N4-H···O10 1.98 Å", "delta_e_kj_per_mol": 1.48}
{"conformer": "4", "shape": "C1-C2-C3-N4 116°; C2-C3-N4-C5 173°; C3-N4-C5-C6 162°; C5-C6-S7-C8 100°; C2-C3-C11-C12 109°; hydrogen bond N4-H···O10 1.99 Å", "delta_e_kj_per_mol": 2.77}